Computed heats of reaction (gas phase, 298.15 K, ±3 kJ/mol):

| reaction | reaction enthalpy (kJ/mol) |
| --- | --- |
| CC(=O)CNC(=O)CO + O (water) = CC(O)(O)CNC(=O)CO | -27 |
| CC(=O)CNC(=O)CO + C#N (hydrogen cyanide) = CC(O)(C#N)CNC(=O)CO | -51 |
| CC(=O)CNC(=O)CS + O (water) = CC(O)(O)CNC(=O)CS | -32 |
| CC(=O)CNC(=O)CS + C (methane) = CC (ethane) + O=CCNC(=O)CS | 45 |
| CC(=O)NCBr + Cl (hydrogen chloride) = CC(=O)NCCl + Br (hydrogen bromide) | 14 |
| CC(=O)NCBr + O (water) = CC(=O)O (acetic acid) + NCBr | 5 |
| CC(=O)NCC(F)(F)F + C (methane) = CCNC(C)=O + FC(F)F (fluoroform) | 31 |
| CC(=O)NCC(F)(F)F + ClCl (chlorine) = O=C(CCl)NCC(F)(F)F + Cl (hydrogen chloride) | -111 |
| CC(=O)NCC1CC1 + ClCl (chlorine) = CC(=O)NC(Cl)C1CC1 + Cl (hydrogen chloride) | -132 |
| CC(=O)NCC1CC1 + [H][H] (hydrogen) = CCCCNC(C)=O | -151 |
| CC(=O)NCF + ClCl (chlorine) = O=C(CCl)NCF + Cl (hydrogen chloride) | -110 |
| CC(=O)NCF + O (water) = CC(=O)O (acetic acid) + NCF | 2 |
| CC(=O)NCN(C)C + C (methane) = CC (ethane) + CN(C)CNC=O | 38 |
| CC(=O)NCN(C)C + O (water) = CC(=O)O (acetic acid) + CN(C)CN | 22 |
| CC(=O)NC[SiH3] + C (methane) = CC (ethane) + O=CNC[SiH3] | 37 |
| CC(=O)NC[SiH3] + O (water) = CC(=O)O (acetic acid) + NC[SiH3] | 24 |
| CC(C)CC(=O)NCO + C (methane) = CCC (propane) + CCC(=O)NCO | 21 |
| CC(C)CC(=O)NCO + O (water) = CC(C)CC(=O)O + NCO | 25 |
| CC(C)CNC(=O)CN + O (water) = CC(C)CN + NCC(=O)O (glycine) | 36 |
| CC(C)CNC(=O)CN + ClCl (chlorine) = CC(C)C(Cl)NC(=O)CN + Cl (hydrogen chloride) | -133 |
| CC(C)CNC(=O)CO + O (water) = CC(C)CN + O=C(O)CO | 34 |
| CC(C)CNC(=O)CO = CC(C)CNC(=O)C=O + [H][H] (hydrogen) | 86 |
| CC(C)CNC(=O)CS + ClCl (chlorine) = CC(C)(Cl)CNC(=O)CS + Cl (hydrogen chloride) | -145 |
| CC(C)CNC(=O)CS + ClCl (chlorine) = CC(C)C(Cl)NC(=O)CS + Cl (hydrogen chloride) | -130 |